Effects of one substituent, calculated (isolated molecules, 298.15 K, ±0.02 eV)

Bond dissociation enthalpy

substituent	molecule	product	bond dissociation enthalpy (eV)
cyano	Cc1ccc(-c2cccc(CC#N)c2)cc1	Cc1ccc(-c2cccc([CH]C#N)c2)cc1 + [H]	3.566
methoxycarbonyl	COC(=O)Cc1cccc(-c2ccc(C)cc2)c1	COC(=O)[CH]c1cccc(-c2ccc(C)cc2)c1 + [H]	3.659
bromo	Cc1ccc(-c2cccc(CBr)c2)cc1	Cc1ccc(-c2cccc([CH]Br)c2)cc1 + [H]	3.824
H	Cc1ccc(-c2cccc(C)c2)cc1	[CH2]c1cccc(-c2ccc(C)cc2)c1 + [H]	3.886
fluoromethyl	Cc1ccc(-c2cccc(CCF)c2)cc1	Cc1ccc(-c2cccc([CH]CF)c2)cc1 + [H]	3.887
trifluoromethyl	Cc1ccc(-c2cccc(CC(F)(F)F)c2)cc1	Cc1ccc(-c2cccc([CH]C(F)(F)F)c2)cc1 + [H]	3.975

substituent	molecule	product	bond dissociation enthalpy (eV)
amino	NCNC(=O)NCCl	[NH]C(=O)NCN + [CH2]Cl	3.902
methyl	CCNC(=O)NCCl	CCNC([NH])=O + [CH2]Cl	3.904
tert-butyl	CC(C)(C)CNC(=O)NCCl	CC(C)(C)CNC([NH])=O + [CH2]Cl	3.913
isopropyl	CC(C)CNC(=O)NCCl	CC(C)CNC([NH])=O + [CH2]Cl	3.917
phenyl	O=C(NCCl)NCc1ccccc1	[NH]C(=O)NCc1ccccc1 + [CH2]Cl	3.918
cyclopropyl	O=C(NCCl)NCC1CC1	[NH]C(=O)NCC1CC1 + [CH2]Cl	3.918
ethyl	CCCNC(=O)NCCl	CCCNC([NH])=O + [CH2]Cl	3.919
methylthio	CSCNC(=O)NCCl	CSCNC([NH])=O + [CH2]Cl	3.923
aminomethyl	NCCNC(=O)NCCl	[NH]C(=O)NCCN + [CH2]Cl	3.929
bromo	O=C(NCCl)NCBr	[NH]C(=O)NCBr + [CH2]Cl	3.945
hydroxymethyl	O=C(NCCl)NCCO	[NH]C(=O)NCCO + [CH2]Cl	3.946
acetyl	CC(=O)CNC(=O)NCCl	CC(=O)CNC([NH])=O + [CH2]Cl	3.954
methoxycarbonyl	COC(=O)CNC(=O)NCCl	COC(=O)CNC([NH])=O + [CH2]Cl	3.955
trifluoromethyl	O=C(NCCl)NCC(F)(F)F	[NH]C(=O)NCC(F)(F)F + [CH2]Cl	3.956
formyl	O=CCNC(=O)NCCl	[NH]C(=O)NCC=O + [CH2]Cl	3.960
chloro	O=C(NCCl)NCCl	[NH]C(=O)NCCl + [CH2]Cl	3.970
fluoro	O=C(NCF)NCCl	[NH]C(=O)NCF + [CH2]Cl	3.971
nitro	O=C(NCCl)NC[N+](=O)[O-]	[NH]C(=O)NC[N+](=O)[O-] + [CH2]Cl	3.978
acetamido	CC(=O)NCNC(=O)NCCl	CC(=O)NCNC([NH])=O + [CH2]Cl	3.981
methylsulfonyl	CS(=O)(=O)CNC(=O)NCCl	CS(=O)(=O)CNC([NH])=O + [CH2]Cl	3.991

Proton affinity

substituent	molecule	product	proton affinity (eV)
cyano	N#Cc1nc2ccc(Cl)cc2[nH]1	N#Cc1[nH]c2cc(Cl)ccc2[nH+]1	9.138
carbamoyl	NC(=O)c1nc2ccc(Cl)cc2[nH]1	NC(=O)c1[nH]c2cc(Cl)ccc2[nH+]1	9.329
methylsulfonyl	CS(=O)(=O)c1nc2ccc(Cl)cc2[nH]1	CS(=O)(=O)c1[nH]c2cc(Cl)ccc2[nH+]1	9.354
acetyl	CC(=O)c1nc2ccc(Cl)cc2[nH]1	CC(=O)c1[nH]c2cc(Cl)ccc2[nH+]1	9.467
chloro	Clc1ccc2nc(Cl)[nH]c2c1	Clc1ccc2[nH+]c(Cl)[nH]c2c1	9.475
hydroxy	Oc1nc2ccc(Cl)cc2[nH]1	Oc1[nH]c2cc(Cl)ccc2[nH+]1	9.478
bromo	Clc1ccc2nc(Br)[nH]c2c1	Clc1ccc2[nH+]c(Br)[nH]c2c1	9.530
methoxy	COc1nc2ccc(Cl)cc2[nH]1	COc1[nH]c2cc(Cl)ccc2[nH+]1	9.677
H	Clc1ccc2nc[nH]c2c1	Clc1ccc2[nH+]c[nH]c2c1	9.699
ethynyl	C#Cc1nc2ccc(Cl)cc2[nH]1	C#Cc1[nH]c2cc(Cl)ccc2[nH+]1	9.723
acetamido	CC(=O)Nc1nc2ccc(Cl)cc2[nH]1	CC(=O)Nc1[nH]c2cc(Cl)ccc2[nH+]1	9.753
methylthio	CSc1nc2ccc(Cl)cc2[nH]1	CSc1[nH]c2cc(Cl)ccc2[nH+]1	9.781
acetoxy	CC(=O)Oc1nc2ccc(Cl)cc2[nH]1	CC(=O)Oc1[nH]c2cc(Cl)ccc2[nH+]1	9.782
methyl	Cc1nc2ccc(Cl)cc2[nH]1	Cc1[nH]c2cc(Cl)ccc2[nH+]1	9.887
amino	Nc1nc2ccc(Cl)cc2[nH]1	Nc1[nH]c2cc(Cl)ccc2[nH+]1	9.906
ethyl	CCc1nc2ccc(Cl)cc2[nH]1	CCc1[nH]c2cc(Cl)ccc2[nH+]1	9.946
cyclopropyl	Clc1ccc2nc(C3CC3)[nH]c2c1	Clc1ccc2[nH+]c(C3CC3)[nH]c2c1	9.948
phenyl	Clc1ccc2nc(-c3ccccc3)[nH]c2c1	Clc1ccc2[nH+]c(-c3ccccc3)[nH]c2c1	9.977
isopropyl	CC(C)c1nc2ccc(Cl)cc2[nH]1	CC(C)c1[nH]c2cc(Cl)ccc2[nH+]1	9.984
aminomethyl	NCc1nc2ccc(Cl)cc2[nH]1	NCc1[nH]c2cc(Cl)ccc2[nH+]1	9.995